# Calculated bond strengths of OCC(O)CBr (gas phase, 298.15 K, some bonds left out, ±0.4 kcal/mol)

bond: radicals formed, bond dissociation enthalpy (kcal/mol)
C-O: hydroxyl radical ([OH]) + [CH2]C(O)CBr, 96.1
C-C: [CH2]O + O[CH]CBr, 82.0
C-O: OC[CH]CBr + hydroxyl radical ([OH]), 94.3
C-C: O[CH]CO + [CH2]Br, 87.3
C-Br: [CH2]C(O)CO + bromine atom ([Br]), 72.2
O-H: [O]CC(O)CBr + hydrogen atom ([H]), 107.0
C-H: O[CH]C(O)CBr + hydrogen atom ([H]), 94.9
O-H: [O]C(CO)CBr + hydrogen atom ([H]), 108.8
C-H: OCC(O)[CH]Br + hydrogen atom ([H]), 100.4